# Computed enthalpies of homolysis of OCc1ncccc1O (gas phase, 298.15 K, ±0.5 kcal/mol)

| bond | radicals formed | enthalpy of homolysis (kcal/mol) |
| --- | --- | --- |
| C-H | OCc1ncc[c]c1O + hydrogen atom, [H] | 113.4 |
| C-H | OCc1nc[c]cc1O + hydrogen atom, [H] | 113.0 |
| C-O | OCc1[c]cccn1 + hydroxyl radical, [OH] | 111.9 |
| C-H | OCc1n[c]ccc1O + hydrogen atom, [H] | 107.8 |
| O-H | [O]Cc1ncccc1O + hydrogen atom, [H] | 104.2 |
| C-C | [CH2]O + Oc1[c]nccc1 | 97.1 |
| O-H | [O]c1cccnc1CO + hydrogen atom, [H] | 87.7 |
| C-O | hydroxyl radical, [OH] + [CH2]c1ncccc1O | 84.8 |
| C-H | O[CH]c1ncccc1O + hydrogen atom, [H] | 80.0 |